# Bonds broken and formed, calculated (isolated molecules, 298.15 K, bond dissociation enthalpies in kcal/mol, from a machine-learned potential, ±0.5 kcal/mol)

CC(C)(C)C1COC(Br)C1 + C (methane) -> CC1CC(C(C)(C)C)CO1 + Br (hydrogen bromide); broken C-Br in CC(C)(C)C1COC(Br)C1 70.2, C-H in C (methane) 104.7; formed C-C in CC1CC(C(C)(C)C)CO1 86.6, Br-H in Br (hydrogen bromide) 87.2; ΔH 174.9 - 173.8 = 1.1 kcal/mol